**Geometry, computed (isolated molecules, Å, at the energy minimum)**

25
C11H11FO2
C -0.3713 0.7374 1.5457
H 1.1305 -2.9343 4.3024
C -0.5740 1.0614 -3.6364
H 0.5250 -0.7526 -3.3905
O 1.3074 -2.0026 0.7532
C 1.2127 -2.8635 3.2243
H 0.3911 -3.3830 2.7388
H -2.1085 2.8158 -1.2151
H 1.6702 0.8337 2.1293
C -1.2204 1.0489 0.5581
C 1.2030 -1.1698 1.6183
F -0.3806 1.0804 -4.9659
H 0.1608 -0.8119 -0.9427
O 1.1589 -1.4631 2.9262
H 1.4347 0.5397 0.3930
H -0.7300 0.8098 2.5645
C -0.9709 1.0235 -0.8924
H 2.1537 -3.2853 2.8817
H -1.7361 2.8545 -3.6738
H -2.2040 1.3992 0.8506
C -1.3221 2.0708 -3.0574
C -0.2372 0.0110 -1.5200
C -1.5220 2.0370 -1.6844
C 1.0626 0.3150 1.3883
C -0.0334 0.0280 -2.8957
SMILES: COC(=O)C/C=C\c1ccc(F)cc1

25
C11H12O2
H -0.3696 -4.2050 3.3482
O -0.4906 -2.9994 1.7383
H 2.5373 -0.2308 -1.0297
H -1.6042 3.1271 0.1821
C -0.7929 -1.7689 1.2955
C 0.7992 1.0654 -1.0428
O -1.1869 -0.8841 2.0126
H 0.0122 -2.4932 3.6881
H 2.0221 1.5117 -2.7493
H 0.9476 3.6817 -3.2115
C 0.6144 3.0842 -2.3746
C -0.4136 3.5402 -1.5552
C -0.6428 -3.1750 3.1520
H -1.1500 -0.8347 -0.5693
H -0.8205 -2.5790 -0.6644
H -1.6714 -2.9859 3.4464
C 0.9244 -1.3858 -0.4410
H -0.5265 0.9712 0.6534
H -0.8821 4.4942 -1.7512
C 1.4733 -0.2243 -0.8194
C -0.5345 -1.6430 -0.1857
C 1.2192 1.8623 -2.1137
C -0.8217 2.7697 -0.4726
H 1.5773 -2.2417 -0.3242
C -0.2198 1.5429 -0.2119
SMILES: COC(=O)C/C=C\c1ccccc1

22
C7H14O
H -2.7925 -0.8448 0.9610
C -0.3028 -1.8186 0.2282
C -0.9125 0.5070 -0.5305
C -2.7067 -1.1820 -0.0741
H 3.6395 1.1957 0.9862
H -1.2396 -1.3041 -1.6246
H 0.7181 -1.6893 -0.1281
H -1.6993 1.0793 -1.0289
H 0.4731 0.7462 -2.2567
H -0.3293 -1.5202 1.2782
C 2.7694 1.7570 1.3328
H -0.5563 -2.8774 0.1707
H 2.8673 2.7998 1.0266
C 0.4008 0.8107 -1.1788
H 2.4524 1.3247 -1.0412
H -3.4236 -0.6179 -0.6713
C -1.2842 -0.9803 -0.5795
H -0.8895 0.8289 0.5125
H -2.9904 -2.2341 -0.1063
H 2.7157 1.7024 2.4152
C 1.5194 1.1249 -0.5257
O 1.5712 1.1919 0.8342
SMILES: CO/C=C\CC(C)C